## Geometry and vibrations (computed, isolated molecules, Å, at the energy minimum)

### O=C(C[C@H]1CS[C@@H]2CC[C@H]2C1)[C@]12CCCC[C@H]1CNC2, C17H27NOS

47
O=C(C[C@H]1CS[C@@H]2CC[C@H]2C1)[C@]12CCCC[C@H]1CNC2 C17H27NOS
O -0.60 -1.68 0.52
C 0.19 -0.76 0.49
C 0.10 0.30 -0.59
C -1.26 0.40 -1.27
C -2.30 0.89 -0.24
S -4.02 0.99 -0.81
C -3.56 2.04 -2.19
C -4.40 2.40 -3.43
C -3.05 2.38 -4.21
C -2.54 1.41 -3.12
C -1.16 1.30 -2.51
C 1.28 -0.60 1.54
C 2.66 -0.45 0.88
C 3.16 -1.77 0.30
C 3.26 -2.82 1.40
C 1.91 -3.04 2.07
C 1.27 -1.74 2.56
C 1.94 -1.11 3.79
N 1.69 0.35 3.70
C 0.98 0.60 2.45
H 0.40 1.27 -0.18
H 0.86 0.05 -1.34
H -1.56 -0.60 -1.58
H -2.01 1.88 0.13
H -2.32 0.20 0.61
H -3.15 2.97 -1.78
H -5.03 1.56 -3.74
H -4.98 3.31 -3.41
H -2.55 3.36 -4.15
H -3.05 2.04 -5.24
H -2.90 0.42 -3.38
H -0.79 2.29 -2.23
H -0.43 0.86 -3.21
H 2.63 0.33 0.12
H 3.36 -0.11 1.65
H 2.47 -2.12 -0.47
H 4.13 -1.62 -0.18
H 4.01 -2.49 2.13
H 3.62 -3.76 0.99
H 2.01 -3.73 2.91
H 1.23 -3.50 1.36
H 0.23 -1.95 2.80
H 1.51 -1.51 4.71
H 3.01 -1.31 3.81
H 2.57 0.84 3.69
H -0.10 0.65 2.65
H 1.28 1.56 2.02

Vibrational wavenumbers, cm⁻¹: 18, 24, 43, 85, 97, 117, 125, 164, 177, 182, 201, 232, 248, 271, 301, 317, 338, 356, 358, 366, 409, 425, 449, 467, 486, 504, 573, 596, 607, 637, 717, 732, 744, 762, 763, 813, 821, 848, 855, 868, 876, 890, 897, 905, 932, 946, 951, 961, 974, 988, 1002, 1021, 1034, 1041, 1066, 1067, 1077, 1088, 1104, 1113, 1117, 1121, 1148, 1152, 1156, 1171, 1174, 1190, 1211, 1215, 1234, 1238, 1251, 1256, 1258, 1267, 1282, 1286, 1296, 1298, 1300, 1313, 1333, 1337, 1350, 1355, 1365, 1374, 1376, 1376, 1384, 1392, 1398, 1417, 1425, 1454, 1459, 1461, 1489, 1490, 1493, 1494, 1497, 1506, 1508, 1510, 1531, 1753, 3005, 3011, 3012, 3013, 3014, 3016, 3023, 3024, 3032, 3034, 3037, 3051, 3057, 3057, 3062, 3071, 3074, 3074, 3076, 3076, 3079, 3085, 3085, 3111, 3125, 3141, 3566
Zero-point energy: 11.437 eV
Entropy at 298.15 K (vibrations below 60 cm^-1 counted as 60): 577.0 J/(mol K)
Rotational constants (GHz): 0.769, 0.138, 0.131

### CCCCOC(C)=O, C6H12O2

20
CCCCOC(C)=O C6H12O2
C 2.75 -1.31 -0.83
C 1.47 -0.49 -0.82
C 1.28 0.27 0.49
C 0.04 1.12 0.51
O -1.10 0.24 0.44
C -2.29 0.86 0.43
C -3.41 -0.13 0.35
O -2.42 2.06 0.49
H 3.62 -0.66 -0.70
H 2.76 -2.03 -0.02
H 2.88 -1.85 -1.77
H 0.61 -1.15 -0.98
H 1.47 0.22 -1.65
H 2.14 0.92 0.65
H 1.25 -0.43 1.32
H -0.03 1.71 1.43
H 0.01 1.81 -0.33
H -4.36 0.39 0.35
H -3.31 -0.72 -0.56
H -3.36 -0.82 1.19

Vibrational wavenumbers, cm⁻¹: 40, 54, 75, 84, 171, 212, 246, 272, 299, 426, 509, 608, 647, 744, 834, 858, 942, 971, 976, 1033, 1065, 1073, 1106, 1155, 1183, 1264, 1288, 1291, 1334, 1341, 1400, 1415, 1419, 1430, 1481, 1484, 1488, 1502, 1509, 1517, 1518, 1799, 3028, 3034, 3036, 3057, 3066, 3070, 3087, 3109, 3112, 3117, 3141, 3182
Zero-point energy: 4.780 eV
Entropy at 298.15 K (vibrations below 60 cm^-1 counted as 60): 414.3 J/(mol K)
Rotational constants (GHz): 4.978, 0.855, 0.772